**Calculated geometry (isolated molecules, Å, at the energy minimum)**

C=CO[C@@H](S)/C=C\C(=C)C, C8H12OS:

22
C=CO[C@@H](S)/C=C\C(=C)C C8H12OS
H 2.5255 -0.7856 -1.7571
O 2.0432 0.4767 1.0002
C -1.7405 -0.1431 -1.3572
H -2.6640 0.3649 -1.6002
H -3.7859 -0.8380 0.1013
H -0.8751 0.0613 -1.9719
C 1.1723 0.1661 -0.0698
C 1.7981 2.8509 0.5925
C 2.2740 1.7922 1.2472
H 1.5821 -1.9080 0.4201
H -2.7573 -1.1448 1.5088
S 1.9641 0.4269 -1.6995
H 1.1580 2.7907 -0.2732
C -1.6946 -1.0278 -0.3534
C -2.9113 -1.3790 0.4548
C 0.7705 -1.2547 0.1221
H -3.1166 -2.4488 0.3908
C -0.4669 -1.7523 0.0103
H 0.3061 0.8283 -0.0555
H -0.5978 -2.8018 0.2527
H 2.0826 3.8305 0.9408
H 2.9333 1.8953 2.0961

Rotational constants (GHz): 1.721, 0.643, 0.598

C=CO[C@@H](S)/C=C\C=O, C6H8O2S:

17
C=CO[C@@H](S)/C=C\C=O C6H8O2S
O -1.3979 -0.7131 0.2105
C -0.5207 1.3442 -0.3955
C 1.7441 2.2036 0.2101
C 0.3343 2.3556 -0.1875
C -0.2188 -0.1102 -0.2742
H -1.5432 1.5637 -0.6807
C -1.2772 -1.9457 0.7785
H 2.2660 3.1454 0.4457
H 0.7881 -2.4092 0.5230
S 0.3126 -0.7731 -1.8893
C -0.1809 -2.6905 0.9021
H 0.6225 -0.2881 0.3910
H -0.7377 -0.2871 -2.5619
H -0.2716 -3.6415 1.4016
O 2.3364 1.1468 0.2880
H -2.2380 -2.2723 1.1469
H -0.0179 3.3715 -0.3083

Rotational constants (GHz): 2.015, 0.887, 0.853

C=CO[C@@H](S)/C=C\O, C5H8O2S:

16
C=CO[C@@H](S)/C=C\O C5H8O2S
H 0.1286 -0.8955 1.1969
O 0.0827 -0.2242 -0.7388
H 2.3045 -2.7203 -1.0343
H -1.3336 0.7525 -1.4432
H 1.1514 2.1447 0.8696
C -2.0393 1.3450 0.1932
H -2.8765 1.8937 0.5992
H 1.9394 -1.8475 0.5512
S 1.6154 0.9285 1.1750
O -2.0844 1.2865 -1.1539
H 0.7519 -1.3479 -2.2606
C 0.0991 0.0513 0.6539
H -1.2616 0.9915 2.0755
C 0.8939 -1.2200 -1.1982
C 1.7514 -1.9626 -0.5036
C -1.1230 0.8244 1.0181

Rotational constants (GHz): 2.279, 1.315, 0.925